# Calculated electron affinities of radicals (gas phase, 298.15 K, from a machine-learned potential, ±0.02 eV)

radical: anion; electron affinity (eV)
[CH2]C(=O)NCC(=O)C(=O)C[Si](C)(C)C: [CH2-]C(=O)NCC(=O)C(=O)C[Si](C)(C)C; 2.259
CC(=O)[N]CC(=O)C(=O)C[Si](C)(C)C: CC(=O)[N-]CC(=O)C(=O)C[Si](C)(C)C; 3.336
CC(=O)NCC(=O)C(=O)[CH][Si](C)(C)C: CC(=O)NCC(=O)C(=O)[CH-][Si](C)(C)C; 2.954
[CH2]C(=O)OCC(=O)C(=O)CB(O)O: [CH2-]C(=O)OCC(=O)C(=O)CB(O)O; 2.842
CC(=O)O[CH]C(=O)C(=O)CB(O)O: CC(=O)O[CH-]C(=O)C(=O)CB(O)O; 3.040
CC(=O)OCC(=O)C(=O)[CH]B(O)O: CC(=O)OCC(=O)C(=O)[CH-]B(O)O; 3.367
CC(=O)OCC(=O)C(=O)CB([O])O: CC(=O)OCC(=O)C(=O)CB([O-])O; 3.892
[CH2]C(=O)OCC(=O)C(=O)CC(N)=O: [CH2-]C(=O)OCC(=O)C(=O)CC(N)=O; 2.758
CC(=O)O[CH]C(=O)C(=O)CC(N)=O: CC(=O)O[CH-]C(=O)C(=O)CC(N)=O; 2.959
CC(=O)OCC(=O)C(=O)[CH]C(N)=O: CC(=O)OCC(=O)C(=O)[CH-]C(N)=O; 3.668
CC(=O)OCC(=O)C(=O)CC([NH])=O: CC(=O)OCC(=O)C(=O)CC([NH-])=O; 3.652
CC(C)(C)[CH]C(=O)C(=O)CCO: CC(C)(C)[CH-]C(=O)C(=O)CCO; 2.617
CC(C)(C)CC(=O)C(=O)[CH]CO: CC(C)(C)CC(=O)C(=O)[CH-]CO; 2.688
CC(C)(C)[CH]C(=O)C(=O)COc1ccccc1: CC(C)(C)[CH-]C(=O)C(=O)COc1ccccc1; 2.653
CC(C)(C)CC(=O)C(=O)[CH]Oc1ccccc1: CC(C)(C)CC(=O)C(=O)[CH-]Oc1ccccc1; 2.366
CC(C)(C)[CH]C(=O)C(=O)Cc1ccc(Cl)cc1: CC(C)(C)[CH-]C(=O)C(=O)Cc1ccc(Cl)cc1; 2.623
CC(C)(C)CC(=O)C(=O)[CH]c1ccc(Cl)cc1: CC(C)(C)CC(=O)C(=O)[CH-]c1ccc(Cl)cc1; 2.688